## Calculated enthalpies of homolysis (isolated molecules, 298.15 K, ±0.5 kcal/mol)

### NC(=O)CCC(=O)O

bond: radicals formed; enthalpy of homolysis (kcal/mol)
C-C: [CH2]C(N)=O + [CH2]C(=O)O; 84.2
C-C: N[C]=O + [CH2]CC(=O)O; 88.6
C-H: NC(=O)C[CH]C(=O)O + hydrogen atom ([H]); 93.5
C-C: [CH2]CC(N)=O + O=[C]O; 94.4
C-H: NC(=O)[CH]CC(=O)O + hydrogen atom ([H]); 94.7
C-N: amino radical ([NH2]) + O=[C]CCC(=O)O; 99.9
C-O: NC(=O)CC[C]=O + hydroxyl radical ([OH]); 110.2
O-H: NC(=O)CCC([O])=O + hydrogen atom ([H]); 110.6
N-H: [NH]C(=O)CCC(=O)O + hydrogen atom ([H]); 112.7

### CC(C)(C)C1CC(S)CO1

C-S: CC(C)(C)C1C[CH]CO1 + sulfanyl radical ([SH]); 72.9
C-C: tert-butyl radical (C[C](C)C) + SC1C[CH]OC1; 83.0
S-H: CC(C)(C)C1CC([S])CO1 + hydrogen atom ([H]); 87.5
C-C: methyl radical ([CH3]) + C[C](C)C1CC(S)CO1; 87.9
C-H: CC(C)(C)C1CC(S)[CH]O1 + hydrogen atom ([H]); 91.9
C-H: CC(C)(C)[C]1CC(S)CO1 + hydrogen atom ([H]); 93.1
C-H: CC(C)(C)C1C[C](S)CO1 + hydrogen atom ([H]); 93.1
C-H: CC(C)(C)C1[CH]C(S)CO1 + hydrogen atom ([H]); 96.3
C-H: [CH2]C(C)(C)C1CC(S)CO1 + hydrogen atom ([H]); 102.1

### CC(CF)c1ccccc1

C-C: methyl radical ([CH3]) + FC[CH]c1ccccc1; 78.8
C-C: C[CH]c1ccccc1 + [CH2]F; 79.0
C-H: C[C](CF)c1ccccc1 + hydrogen atom ([H]); 88.8
C-H: CC([CH]F)c1ccccc1 + hydrogen atom ([H]); 99.7
C-C: C[CH]CF + phenyl radical ([c]1ccccc1); 101.6
C-H: [CH2]C(CF)c1ccccc1 + hydrogen atom ([H]); 102.2
C-H: CC(CF)c1[c]cccc1 + hydrogen atom ([H]); 111.9
C-H: CC(CF)c1c[c]ccc1 + hydrogen atom ([H]); 112.6
C-H: CC(CF)c1cc[c]cc1 + hydrogen atom ([H]); 113.0
C-F: [CH2]C(C)c1ccccc1 + fluorine atom ([F]); 113.3